## Conformers (computed, isolated molecules, atoms numbered as in the SMILES, hydrogens last, from a machine-learned potential, ±0.4 kJ/mol)

### C=C[C@@H](OC/C=C/C(C)(C)C)C(C)(C)C

conformer	shape	energy above the lowest (kJ/mol)
1	C1-C2-C3-O4 122°; C2-C3-O4-C5 -75°; C3-O4-C5-C6 -72°; O4-C5-C6-C7 118°; C6-C7-C8-C9 120°	0.00
2	C1-C2-C3-O4 -11°; C2-C3-O4-C5 -86°; C3-O4-C5-C6 -77°; O4-C5-C6-C7 117°; C6-C7-C8-C9 120°	2.02
3	C1-C2-C3-O4 124°; C2-C3-O4-C5 -71°; C3-O4-C5-C6 -174°; O4-C5-C6-C7 -1°; C6-C7-C8-C9 121°	3.96
4	C1-C2-C3-O4 -16°; C2-C3-O4-C5 -78°; C3-O4-C5-C6 179°; O4-C5-C6-C7 -119°; C6-C7-C8-C9 -119°	4.96

### C=C[C@@H](OC/C=C/C(C)(C)C)C1CC1

conformer	shape	energy above the lowest (kJ/mol)
1	C1-C2-C3-O4 121°; C2-C3-O4-C5 -70°; C3-O4-C5-C6 -68°; O4-C5-C6-C7 120°; C6-C7-C8-C9 -1°	0.00
2	C1-C2-C3-O4 120°; C2-C3-O4-C5 -74°; C3-O4-C5-C6 -81°; O4-C5-C6-C7 -6°; C6-C7-C8-C9 121°	2.82
3	C1-C2-C3-O4 123°; C2-C3-O4-C5 -70°; C3-O4-C5-C6 -180°; O4-C5-C6-C7 123°; C6-C7-C8-C9 124°	3.52
4	C1-C2-C3-O4 125°; C2-C3-O4-C5 -172°; C3-O4-C5-C6 66°; O4-C5-C6-C7 -129°; C6-C7-C8-C9 -118°	3.91

### C=C[C@@H](OC/C=C\C(C)(C)C)C1CC1

conformer	shape	energy above the lowest (kJ/mol)
1	C1-C2-C3-O4 125°; C2-C3-O4-C5 -76°; C3-O4-C5-C6 -72°; O4-C5-C6-C7 150°; C6-C7-C8-C9 172°	0.00
2	C1-C2-C3-O4 126°; C2-C3-O4-C5 -74°; C3-O4-C5-C6 -73°; O4-C5-C6-C7 150°; C6-C7-C8-C9 171°	0.01
3	C1-C2-C3-O4 125°; C2-C3-O4-C5 -174°; C3-O4-C5-C6 62°; O4-C5-C6-C7 61°; C6-C7-C8-C9 27°	4.28
4	C1-C2-C3-O4 121°; C2-C3-O4-C5 -66°; C3-O4-C5-C6 -170°; O4-C5-C6-C7 -63°; C6-C7-C8-C9 91°	4.67
5	C1-C2-C3-O4 127°; C2-C3-O4-C5 -66°; C3-O4-C5-C6 89°; O4-C5-C6-C7 65°; C6-C7-C8-C9 21°	6.92

### C=C[C@@H](OC/C=C/C(C)(C)C)[C@@H]1CO1

conformer	shape	energy above the lowest (kJ/mol)
1	C1-C2-C3-O4 122°; C2-C3-O4-C5 -82°; C3-O4-C5-C6 -79°; O4-C5-C6-C7 -9°; C6-C7-C8-C9 -122°	0.00
2	C1-C2-C3-O4 130°; C2-C3-O4-C5 -145°; C3-O4-C5-C6 71°; O4-C5-C6-C7 -121°; C6-C7-C8-C9 0°	2.04
3	C1-C2-C3-O4 3°; C2-C3-O4-C5 -146°; C3-O4-C5-C6 -178°; O4-C5-C6-C7 125°; C6-C7-C8-C9 -117°	4.02
4	C1-C2-C3-O4 3°; C2-C3-O4-C5 -164°; C3-O4-C5-C6 175°; O4-C5-C6-C7 125°; C6-C7-C8-C9 3°	4.58
5	C1-C2-C3-O4 3°; C2-C3-O4-C5 -145°; C3-O4-C5-C6 -176°; O4-C5-C6-C7 4°; C6-C7-C8-C9 122°	4.61

### C=C[C@@H](OC/C=C/C(C)(C)C)[C@H]1CO1

conformer	shape	energy above the lowest (kJ/mol)
1	C1-C2-C3-O4 -10°; C2-C3-O4-C5 -84°; C3-O4-C5-C6 -80°; O4-C5-C6-C7 -7°; C6-C7-C8-C9 1°	0.00
2	C1-C2-C3-O4 0°; C2-C3-O4-C5 -157°; C3-O4-C5-C6 78°; O4-C5-C6-C7 8°; C6-C7-C8-C9 122°	0.38
3	C1-C2-C3-O4 -4°; C2-C3-O4-C5 -170°; C3-O4-C5-C6 170°; O4-C5-C6-C7 125°; C6-C7-C8-C9 2°	0.82
4	C1-C2-C3-O4 0°; C2-C3-O4-C5 -166°; C3-O4-C5-C6 -180°; O4-C5-C6-C7 4°; C6-C7-C8-C9 123°	2.19
5	C1-C2-C3-O4 128°; C2-C3-O4-C5 -172°; C3-O4-C5-C6 176°; O4-C5-C6-C7 123°; C6-C7-C8-C9 -120°	3.57